Enthalpies of isomers, calculated (isolated molecules, 298.15 K)

C5H9NO4S (±0.9 kJ/mol)

isomer: ΔH relative to the lowest isomer listed (kJ/mol)
CS(=O)(=O)C(=O)/C=C\[C@H](N)O: 5.8
CS(=O)(=O)C(=O)/C=C/[C@H](N)O: 0.0

C4H6FNO2 (±1.5 kJ/mol)

C=C[C@H](F)C[N+](=O)[O-]: 343.6
O=C1C[C@H](F)CN1O: 138.8
O=C(CO)/N=C/CF: 105.9
N#C[C@](O)(CO)CF: 89.8
O=C(CCF)/N=C\O: 21.2
CN(C)C(=O)C(=O)F: 13.0
NC(=O)/C=C/[C@H](O)F: 12.4
N[C@H]1C[C@H](F)C(=O)O1: 0.0

C9H14O2 (±0.9 kJ/mol)

O=C[C@H](/C=C\CCO)C1CC1: 3.4
O=C[C@H](/C=C/CCO)C1CC1: 0.0

C6H10F3NO4 (±1 kJ/mol)

ON[C@]1(OC(F)(F)F)CCO[C@@H](O)C1: 6.3
ON[C@]1(OC(F)(F)F)CCO[C@H](O)C1: 0.0

C5H7FN2O2 (±1.9 kJ/mol)

COc1[nH]c(CO)nc1F: 75.7
N#CCN[C@H](CF)C(=O)O: 0.0

C8H15NSi (±1.9 kJ/mol)

CC#CN1C[C@H]1[Si](C)(C)C: 212.5
C#CC[C@H]1N[C@@H]1[Si](C)(C)C: 184.0
C[Si](C)(C)[C@H]1CC[C@H]1C#N: 0.0